# Conformers, calculated (isolated molecules, atoms numbered as in the SMILES, hydrogens last, ±0.004 eV)

## O=C/C(=C\C1CC1)C1CC1

conformer	shape	energy above the lowest (eV)
1	O1-C2-C3-C4 -179°; C3-C4-C5-C6 148°; C2-C3-C8-C9 159°	0.000
2	O1-C2-C3-C4 1°; C3-C4-C5-C6 -147°; C2-C3-C8-C9 -148°	0.036
3	O1-C2-C3-C4 -179°; C3-C4-C5-C6 -148°; C2-C3-C8-C9 -36°	0.094
4	O1-C2-C3-C4 179°; C3-C4-C5-C6 -66°; C2-C3-C8-C9 -164°	0.099
5	O1-C2-C3-C4 1°; C3-C4-C5-C6 -39°; C2-C3-C8-C9 -146°	0.239

## C=CN(COC)C(=O)O

conformer	shape	energy above the lowest (eV)
1	C1-C2-N3-C4 -10°; C2-N3-C4-O5 73°; N3-C4-O5-C6 69°; C2-N3-C7-O8 -179°; N3-C7-O9-H18 179°	0.000
2	C1-C2-N3-C4 10°; C2-N3-C4-O5 -78°; N3-C4-O5-C6 -177°; C2-N3-C7-O8 179°; N3-C7-O9-H18 -179°	0.094
3	C1-C2-N3-C4 8°; C2-N3-C4-O5 -80°; N3-C4-O5-C6 -180°; C2-N3-C7-O8 -3°; N3-C7-O9-H18 180°	0.102
4	C1-C2-N3-C4 -4°; C2-N3-C4-O5 103°; N3-C4-O5-C6 -69°; C2-N3-C7-O8 -3°; N3-C7-O9-H18 180°	0.104
5	C1-C2-N3-C4 -178°; C2-N3-C4-O5 67°; N3-C4-O5-C6 69°; C2-N3-C7-O8 3°; N3-C7-O9-H18 -180°	0.136

## C#CC[C@H]1CC[C@H]1Br

conformer	shape	energy above the lowest (eV)
1	C2-C3-C4-C5 72°	0.000
2	C2-C3-C4-C5 -175°	0.036
3	C2-C3-C4-C5 -40°	0.051
4	C2-C3-C4-C5 177°	0.076
5	C2-C3-C4-C5 -28°	0.149